Conformers of CC(=O)OC=C=CCS, computed (gas phase, atoms numbered as in the SMILES, hydrogens last, from a machine-learned potential, ±0.4 kJ/mol):

conformer: shape, energy above the lowest (kJ/mol)
1: C1-C2-O4-C5 -179°; C2-O4-C5-C6 -179°; C6-C7-C8-S9 -117°; C7-C8-S9-H17 58°, 0.0
2: C1-C2-O4-C5 -180°; C2-O4-C5-C6 179°; C6-C7-C8-S9 118°; C7-C8-S9-H17 -61°, 0.1
3: C1-C2-O4-C5 179°; C2-O4-C5-C6 177°; C6-C7-C8-S9 115°; C7-C8-S9-H17 68°, 4.6
4: C1-C2-O4-C5 -180°; C2-O4-C5-C6 -177°; C6-C7-C8-S9 -115°; C7-C8-S9-H17 -163°, 5.8
5: C1-C2-O4-C5 -179°; C2-O4-C5-C6 -179°; C6-C7-C8-S9 116°; C7-C8-S9-H17 163°, 5.9